Enthalpies of homolysis of C#Cc1ccc(OC(C)=O)nc1, computed (isolated molecules, 298.15 K, ±2 kJ/mol)

bond: radicals formed | enthalpy of homolysis (kJ/mol)
C-C: [C]#C + CC(=O)Oc1cc[c]cn1 | 588.6
C-H: [C]#Cc1ccc(OC(C)=O)nc1 + [H] | 549.1
C-H: C#Cc1[c]cc(OC(C)=O)nc1 + [H] | 477.0
C-H: C#Cc1c[c]c(OC(C)=O)nc1 + [H] | 476.4
C-H: C#Cc1[c]nc(OC(C)=O)cc1 + [H] | 457.1
C-O: C#Cc1cc[c]nc1 + CC([O])=O | 412.5
C-H: C#Cc1ccc(OC([CH2])=O)nc1 + [H] | 412.4
C-C: C#Cc1ccc(O[C]=O)nc1 + [CH3] | 387.1
C-O: C#Cc1ccc([O])nc1 + C[C]=O | 325.8